Enthalpies of isomers (calculated, gas phase, 298.15 K, from a machine-learned potential, ±0.4 kcal/mol):

C5H9F3OSi:

isomer	relative enthalpy (kcal/mol)
C=C(C)CO[SiH2]C(F)(F)F	7.8
FC(F)(F)[SiH2]OCC1CC1	16.1
C=C(C)[SiH2]OCC(F)(F)F	0.0

C7H15NO:

isomer	relative enthalpy (kcal/mol)
CC1(NO)CCCCC1	26.1
N[C@H]1CCC[C@@H]1CCO	0.0
CO[C@@H]1C[C@H](N(C)C)C1	38.5
CCO[C@H]1CCCCN1	5.5
CCOC[C@H]1CCNC1	16.4
CC(C)[C@H]1CNCOC1	8.6
CN[C@H]1CC[C@@H](OC)C1	18.2
O[C@H]1CCCCCCN1	7.0
CCOC1CCNCC1	10.6
CN[C@H]1CCC[C@@H](O)C1	2.5
NC[C@H]1CCCCOC1	13.3
CC(C)[C@](N)(O)C1CC1	13.3